Calculated forces (hartree/bohr, ±0.00018) and positions (bohr), a distorted molecule. Atoms in the order of the SMILES, hydrogens last

# C[S@](=O)c1cccc(-c2ccncc2)c1

Energy above the relaxed shape: 0.0203 hartree

26
forces, positions
C -0.0002 -0.0002 -0.0006 -2.847 6.892 -2.285
S -0.0009 -0.0002 0.0000 -2.495 4.281 -4.439
O 0.0006 0.0003 -0.0001 -4.823 2.748 -4.196
C 0.0001 -0.0020 0.0005 -0.075 2.697 -2.677
C 0.0008 0.0009 -0.0002 2.409 3.550 -2.758
C 0.0016 -0.0011 0.0000 4.234 2.255 -1.387
C 0.0032 0.0082 -0.0058 3.574 0.134 0.019
C 0.0250 0.0347 -0.0075 1.081 -0.734 0.074
C -0.1034 -0.0891 -0.0435 0.573 -2.821 1.649
C 0.0342 0.0183 0.0296 1.543 -3.517 3.875
C -0.0124 -0.0146 -0.0025 0.820 -5.654 5.213
N 0.0117 0.0035 0.0135 -0.942 -7.279 4.427
C 0.0012 0.0147 -0.0151 -2.042 -6.766 2.214
C 0.0367 0.0282 0.0235 -1.457 -4.678 0.735
C -0.0027 -0.0020 0.0000 -0.752 0.571 -1.309
H 0.0001 -0.0001 0.0001 -4.319 8.101 -3.056
H 0.0003 0.0002 0.0000 -1.070 7.915 -2.153
H -0.0002 -0.0001 0.0004 -3.407 6.136 -0.458
H -0.0002 -0.0004 0.0002 2.914 5.185 -3.880
H -0.0001 0.0004 -0.0003 6.179 2.876 -1.433
H -0.0003 0.0001 0.0003 5.019 -0.889 1.038
H 0.0035 -0.0021 0.0080 2.953 -2.259 4.651
H 0.0003 0.0006 -0.0005 1.690 -6.074 7.015
H -0.0004 0.0000 -0.0005 -3.461 -8.096 1.587
H 0.0015 0.0015 -0.0001 -2.407 -4.396 -1.052
H -0.0002 0.0002 0.0006 -2.711 -0.016 -1.323